# Geometry and vibrations (calculated, isolated molecules, Å, at the energy minimum)

## O=C[C@H]1CO[C@H]2OCO[C@H]3SCNC[C@@]23C1, C10H15NO4S

Frequencies (harmonic, cm-1): 72, 103, 116, 138, 168, 187, 207, 256, 267, 322, 347, 365, 376, 399, 408, 420, 447, 490, 512, 551, 610, 664, 676, 699, 718, 751, 815, 825, 853, 896, 900, 944, 957, 970, 976, 1024, 1040, 1057, 1064, 1083, 1122, 1135, 1147, 1164, 1173, 1183, 1196, 1226, 1236, 1280, 1286, 1294, 1303, 1315, 1323, 1346, 1352, 1369, 1374, 1388, 1399, 1405, 1418, 1431, 1442, 1475, 1488, 1503, 1506, 1510, 1519, 1777, 2869, 2920, 2966, 2977, 2996, 3010, 3032, 3073, 3085, 3100, 3117, 3138, 3138, 3166, 3538
Zero-point energy: 675.2 kJ/mol
Entropy at 298.15 K (vibrations below 60 cm^-1 counted as 60): 471.7 J/(mol K)
Rotational constants (GHz): 0.689, 0.516, 0.358

31
C10H15NO4S
H 3.364 0.773 -0.415
H -0.699 1.963 -0.222
C -0.438 -1.306 0.743
C -2.464 -1.022 -0.305
H -3.099 -1.485 -1.059
H 0.828 -1.664 2.903
H 0.293 -0.527 -1.785
C 1.109 0.450 1.436
H -2.516 -0.055 -2.801
H -2.990 -1.056 0.655
C 1.412 -1.798 1.981
O -1.239 1.482 -2.627
O 0.561 -2.258 0.959
S 1.969 1.990 1.109
C 0.152 0.035 0.307
C 0.944 -0.151 -1.002
H -3.073 1.000 -0.466
H 2.184 -2.547 2.112
H 1.700 -0.916 -0.833
H -1.405 1.214 1.194
O -1.297 -1.824 -0.228
O 2.053 -0.594 1.655
H 0.536 0.619 2.359
H 3.066 2.439 -0.944
H 0.952 1.755 -1.747
C -2.155 0.431 -0.662
N 1.619 1.042 -1.480
C -1.938 0.624 -2.147
C 2.599 1.534 -0.563
H -1.004 -1.158 1.685
C -1.023 1.010 0.189

## O=C[C@H]1CO[C@H]2OCO[C@@H]3SCNC[C@]23C1, C10H15NO4S

Frequencies (harmonic, cm-1): 58, 80, 107, 134, 154, 186, 210, 259, 264, 267, 313, 340, 387, 393, 412, 438, 442, 457, 504, 566, 586, 621, 678, 694, 736, 789, 815, 847, 867, 891, 915, 944, 947, 969, 993, 1004, 1025, 1045, 1068, 1087, 1126, 1136, 1158, 1166, 1175, 1193, 1202, 1228, 1248, 1254, 1275, 1301, 1312, 1314, 1324, 1336, 1346, 1359, 1371, 1388, 1407, 1411, 1425, 1434, 1445, 1479, 1483, 1492, 1500, 1513, 1523, 1776, 2906, 2918, 2960, 3016, 3027, 3029, 3054, 3075, 3081, 3092, 3109, 3114, 3145, 3161, 3538
Zero-point energy: 674.8 kJ/mol
Entropy at 298.15 K (vibrations below 60 cm^-1 counted as 60): 480.3 J/(mol K)
Rotational constants (GHz): 0.913, 0.360, 0.322

31
C10H15NO4S
C 1.188 0.491 -0.510
C 0.303 -0.318 2.758
H -0.717 -0.475 3.121
N -2.621 0.360 -0.526
C -0.214 0.282 0.081
H -1.114 -0.285 -1.783
H 0.933 -0.606 -2.346
H -4.040 1.458 0.542
C 1.570 -0.651 -1.456
H 2.098 -2.100 0.045
C -0.397 1.304 1.219
H 1.910 0.536 0.307
H -0.098 2.292 0.864
H 1.222 1.451 -1.033
O 0.605 -1.244 1.758
C 1.379 -1.990 -0.767
H 3.200 0.537 -2.368
C 2.979 -0.463 -1.948
H 1.512 -2.816 -1.459
O 0.450 1.012 2.306
S -2.108 1.434 1.872
H -3.265 0.274 -1.301
O 0.048 -2.111 -0.268
C -0.293 -1.139 0.661
H -1.078 1.462 -1.484
H 1.029 -0.449 3.552
C -2.981 1.493 0.293
H -2.764 2.454 -0.191
C -1.261 0.478 -1.020
H -1.311 -1.363 0.982
O 3.837 -1.310 -1.903

## C=C[C@H](N[C@@H]1CCC[C@H](COCC)N1)[C@@H]1CCCN1, C15H29N3O

Frequencies (harmonic, cm-1): 13, 22, 33, 58, 60, 67, 81, 82, 93, 133, 161, 189, 199, 231, 251, 263, 278, 285, 295, 334, 360, 420, 425, 446, 459, 476, 495, 529, 578, 611, 660, 693, 699, 773, 800, 824, 828, 860, 872, 882, 906, 913, 924, 927, 940, 942, 948, 957, 972, 990, 1001, 1016, 1020, 1041, 1062, 1086, 1095, 1104, 1125, 1131, 1141, 1154, 1158, 1168, 1170, 1178, 1184, 1194, 1200, 1220, 1227, 1237, 1258, 1283, 1285, 1293, 1298, 1307, 1310, 1323, 1325, 1334, 1338, 1343, 1346, 1376, 1378, 1386, 1388, 1394, 1403, 1410, 1413, 1453, 1455, 1460, 1470, 1489, 1492, 1492, 1493, 1496, 1505, 1507, 1510, 1513, 1532, 1536, 1685, 2937, 2960, 2978, 2985, 3008, 3009, 3015, 3018, 3019, 3027, 3031, 3049, 3062, 3067, 3068, 3070, 3077, 3086, 3089, 3106, 3117, 3124, 3130, 3134, 3138, 3229, 3487, 3501, 3517
Zero-point energy: 1151.2 kJ/mol
Entropy at 298.15 K (vibrations below 60 cm^-1 counted as 60): 620.0 J/(mol K)
Rotational constants (GHz): 0.433, 0.234, 0.175

48
C15H29N3O
H 2.216 0.070 1.358
N 0.823 -1.617 0.508
H 1.030 -0.963 5.002
C -1.284 -0.049 -2.056
H -1.074 3.866 -1.588
C 0.806 4.166 -2.601
H -2.235 1.584 -3.094
C -0.077 -1.603 -0.629
H 2.051 2.232 2.661
H -2.555 -1.672 2.039
H -0.078 -3.402 2.554
C -1.972 -2.541 2.319
C -0.295 -2.122 -3.065
H 1.835 1.232 4.832
C 1.252 -0.958 2.822
H 1.552 -1.758 -2.001
H 0.397 0.327 -0.989
H -0.445 -0.595 4.131
H -2.096 1.798 -1.330
H 0.205 -2.543 -3.938
C -0.640 -2.515 2.268
H -0.485 -0.492 1.633
H -1.014 -2.145 -0.421
H 1.328 3.801 -3.484
H 0.698 5.246 -2.683
C 0.633 -0.438 4.136
O -0.363 2.113 -2.400
H -1.351 -0.574 -4.150
H 1.412 3.943 -1.725
H 0.238 -0.091 -3.563
H -2.237 -0.553 -1.860
C 0.592 -2.255 -1.832
N -0.453 -0.216 -0.868
H -2.511 -3.419 2.645
C -1.584 1.425 -2.225
C -0.658 -0.662 -3.309
C -0.548 3.511 -2.482
H 1.305 -2.508 0.547
H 0.156 1.678 4.523
C 1.389 1.371 2.741
H -1.210 -2.703 -2.914
H 0.795 -3.308 -1.618
C 0.173 -1.347 1.798
H 1.881 -1.838 2.994
H -1.175 3.750 -3.350
C 0.983 1.062 4.176
N 2.091 0.147 2.361
H 0.499 1.565 2.126